Reaction enthalpies from bond strengths, calculated (gas phase, 298.15 K, bond dissociation enthalpies in kcal/mol, machine-learned potential, ±0.5 kcal/mol):

CCBr + CCl -> CBr + CCCl
Broken: Br-C in CCBr 70.9, C-Cl in CCl 83.6
Formed: Br-C in CBr 70.2, C-Cl in CCCl 84.7
ΔH = 154.5 - 154.9 = -0.4 kcal/mol

N#CC1CC(O)OC1=O + C -> CO + N#CC1CCOC1=O
Broken: O-C in N#CC1CC(O)OC1=O 101.6, C-H in C 104.7
Formed: O-C in CO 91.8, C-H in N#CC1CCOC1=O 97.7
ΔH = 206.3 - 189.5 = 16.8 kcal/mol

N#Cc1ccc[nH]1 + OO -> N#CO + Oc1ccc[nH]1
Broken: C-C in N#Cc1ccc[nH]1 141.5, O-O in OO 50.1
Formed: C-O in N#CO 117.6, C-O in Oc1ccc[nH]1 115.5
ΔH = 191.6 - 233.1 = -41.5 kcal/mol

COC1(C=O)CCCC1 + BrBr -> COC1(Br)CCCC1 + O=CBr
Broken: C-C in COC1(C=O)CCCC1 78.0, Br-Br in BrBr 46.0
Formed: C-Br in COC1(Br)CCCC1 70.4, C-Br in O=CBr 67.7
ΔH = 124.0 - 138.1 = -14.1 kcal/mol

CSCC(N)C#N + C -> CSCC(C)(N)C#N + [H][H]
Broken: C-H in CSCC(N)C#N 81.0, C-H in C 104.7
Formed: C-C in CSCC(C)(N)C#N 73.2, H-H in [H][H] 104.1
ΔH = 185.7 - 177.3 = 8.4 kcal/mol